Conformers of CN(c1nnno1)[C@@](O)(F)OC(F)(F)C(=O)O, computed (isolated molecules, atoms numbered as in the SMILES, hydrogens last, from a machine-learned potential, ±0.1 kcal/mol)

conformer,shape,ΔE (kcal/mol)
1,C1-N2-C3-N4 -168°; C1-N2-C8-O9 -170°; N2-C8-O9-H21 -39°; N2-C8-O11-C12 169°; C8-O11-C12-F13 175°; hydrogen bond O9-H···N4 1.78 Å,0.00
2,C1-N2-C3-N4 166°; C1-N2-C8-O9 164°; N2-C8-O9-H21 49°; N2-C8-O11-C12 160°; C8-O11-C12-F13 173°; hydrogen bond O9-H···N4 1.82 Å,0.10
3,C1-N2-C3-N4 15°; C1-N2-C8-O9 -160°; N2-C8-O9-H21 -168°; N2-C8-O11-C12 -136°; C8-O11-C12-F13 -170°; hydrogen bond O9-H···O16 1.89 Å,2.60
4,C1-N2-C3-N4 -8°; C1-N2-C8-O9 133°; N2-C8-O9-H21 147°; N2-C8-O11-C12 127°; C8-O11-C12-F13 -177°,4.09
5,C1-N2-C3-N4 -16°; C1-N2-C8-O9 154°; N2-C8-O9-H21 178°; N2-C8-O11-C12 89°; C8-O11-C12-F13 -45°; hydrogen bond O9-H···O16 2.03 Å,4.32